Calculated reaction energies (isolated molecules, 298.15 K, machine-learned potential, ±4 kJ/mol)

reaction,type,ΔH (kJ/mol),ΔG (kJ/mol)
Cc1ccc(-c2cc(=O)cco2)cc1 + ClCl ⇌ Cc1ccc(-c2cc(=O)c(Cl)co2)cc1 + Cl,chlorination of the aromatic ring,-108.9,-106.2
Cc1ccc(-c2cc(=O)cco2)cc1 + O[N+](=O)[O-] ⇌ Cc1ccc(-c2occc(=O)c2[N+](=O)[O-])cc1 + O,nitration of the aromatic ring with nitric acid,-86.0,-80.5
Cc1ccc(-c2cc(=O)cco2)cc1 + ClCl ⇌ O=c1ccoc(-c2ccc(CCl)cc2)c1 + Cl,chlorination of a saturated carbon,-111.1,-106.2
Cc1ccc(-c2cc(=O)cco2)cc1 + O[N+](=O)[O-] ⇌ Cc1ccc(-c2cc(=O)cco2)c([N+](=O)[O-])c1 + O,nitration of the aromatic ring with nitric acid,-105.5,-98.8
Cc1ccc(-c2cc(=O)cco2)cc1 + ClCl ⇌ Cc1ccc(-c2cc(=O)cco2)c(Cl)c1 + Cl,chlorination of the aromatic ring,-109.0,-106.2